Calculated conformers (isolated molecules, atoms numbered as in the SMILES, hydrogens last, ±0.004 eV)

O=C(c1ccc(Cl)cc1)C1CCCC1:

conformer: shape | ΔE (eV)
1: O1-C2-C3-C4 0°; O1-C2-C10-C11 105° | 0.000
2: O1-C2-C3-C4 176°; O1-C2-C10-C11 -98° | 0.008
3: O1-C2-C3-C4 -180°; O1-C2-C10-C11 -100° | 0.016
4: O1-C2-C3-C4 -178°; O1-C2-C10-C11 121° | 0.115

O=C(c1ccc(NCF)nc1)[C@]12CCCCC[C@H]1CCSC2:

1: O1-C2-C3-C4 141°; C5-C6-N7-C8 -163°; C6-N7-C8-F9 78°; O1-C2-C12-C13 151°; C2 on C12 equatorial; C13 on C12 axial; C17 on C18 equatorial | 0.000
2: O1-C2-C3-C4 -23°; C5-C6-N7-C8 164°; C6-N7-C8-F9 -78°; O1-C2-C12-C13 144°; C2 on C12 equatorial; C13 on C12 axial; C17 on C18 equatorial | 0.002
3: O1-C2-C3-C4 28°; C5-C6-N7-C8 -165°; C6-N7-C8-F9 78°; O1-C2-C12-C13 113° | 0.035
4: O1-C2-C3-C4 34°; C5-C6-N7-C8 165°; C6-N7-C8-F9 -76°; O1-C2-C12-C13 -23°; C2 on C12 equatorial; C13 on C12 axial; C17 on C18 equatorial | 0.037
5: O1-C2-C3-C4 -141°; C5-C6-N7-C8 165°; C6-N7-C8-F9 -79°; O1-C2-C12-C13 -23°; C2 on C12 equatorial; C13 on C12 axial; C17 on C18 equatorial | 0.068